**Electron affinities of radicals (computed, gas phase, 298.15 K, from a machine-learned potential, ±1.8 kJ/mol)**

radical	anion	electron affinity (kJ/mol)
CC1CCCC[N]1	CC1CCCC[N-]1	81.6